Geometry (computed, isolated molecules, Å, at the energy minimum)

CC(C)(C)CNC(=O)[C@H](N)Cl, C7H15ClN2O

Rotational constants (GHz): 1.693, 0.526, 0.468

26
CC(C)(C)CNC(=O)[C@H](N)Cl
C 1.32 -1.90 0.17
C 1.49 -0.43 -0.20
C 1.41 0.44 1.05
C 2.83 -0.23 -0.89
C 0.40 -0.02 -1.21
N -0.96 -0.17 -0.71
C -1.65 0.87 -0.20
O -1.29 2.03 -0.22
C -2.99 0.49 0.43
N -3.84 1.59 0.41
Cl -2.54 -0.13 2.13
H 2.13 -2.21 0.84
H 0.38 -2.07 0.71
H 1.34 -2.54 -0.71
H 2.20 0.16 1.75
H 0.45 0.31 1.56
H 1.52 1.50 0.80
H 2.97 0.82 -1.17
H 2.91 -0.84 -1.79
H 3.65 -0.51 -0.22
H 0.52 1.03 -1.47
H 0.50 -0.62 -2.11
H -1.31 -1.09 -0.54
H -3.44 -0.39 -0.02
H -3.34 2.44 0.63
H -4.67 1.47 0.99

CS[C@](N)(O)Cc1cccs1, C7H11NOS2

Rotational constants (GHz): 2.217, 0.437, 0.409

22
CS[C@](N)(O)Cc1cccs1
C 1.37 -3.30 1.15
S -0.21 -2.76 0.48
C 0.13 -0.97 0.29
N 1.15 -0.80 -0.72
O 0.61 -0.39 1.48
C -1.23 -0.32 0.01
C -1.11 1.10 -0.43
C -0.79 2.20 0.32
C -0.71 3.40 -0.45
C -0.97 3.18 -1.78
S -1.31 1.53 -2.08
H 1.53 -2.87 2.13
H 1.31 -4.38 1.25
H 2.18 -3.05 0.47
H 0.92 -1.34 -1.54
H 1.20 0.18 -0.98
H 1.56 -0.53 1.48
H -1.82 -0.39 0.92
H -1.74 -0.91 -0.76
H -0.61 2.15 1.38
H -0.48 4.37 -0.04
H -0.99 3.90 -2.58

FC(F)(F)[C@@H]1CC[C@H](Br)CC1, C7H10BrF3

Rotational constants (GHz): 1.661, 0.384, 0.381

21
FC(F)(F)[C@@H]1CC[C@H](Br)CC1
F 1.37 -2.95 -0.20
C 1.18 -1.97 0.70
F 0.30 -2.43 1.60
F 2.35 -1.82 1.34
C 0.73 -0.69 0.05
C 0.58 0.43 1.07
C 0.17 1.72 0.38
C -1.09 1.56 -0.46
Br -2.65 1.32 0.71
C -0.98 0.39 -1.42
C -0.57 -0.90 -0.73
H 1.53 -0.43 -0.65
H -0.18 0.14 1.80
H 1.51 0.58 1.61
H 0.97 2.04 -0.29
H 0.03 2.52 1.11
H -1.31 2.48 -0.99
H -0.22 0.66 -2.17
H -1.92 0.26 -1.95
H -0.44 -1.69 -1.47
H -1.35 -1.22 -0.04

OC/C=N\CCc1ccccc1, C10H13NO

Rotational constants (GHz): 1.294, 0.853, 0.663

25
OC/C=N\CCc1ccccc1
O -1.56 1.98 -0.23
C -1.67 0.97 -1.21
C -0.43 0.96 -2.07
N 0.35 -0.00 -2.39
C 0.10 -1.35 -1.89
C 1.07 -1.65 -0.75
C 0.81 -0.79 0.46
C -0.19 -1.14 1.37
C -0.48 -0.32 2.46
C 0.22 0.87 2.65
C 1.22 1.22 1.75
C 1.51 0.40 0.66
H -0.88 1.71 0.40
H -2.52 1.25 -1.83
H -1.88 0.01 -0.76
H -0.16 1.94 -2.45
H 0.31 -2.03 -2.72
H -0.93 -1.52 -1.56
H 0.98 -2.70 -0.48
H 2.09 -1.48 -1.10
H -0.74 -2.06 1.23
H -1.26 -0.60 3.15
H 0.00 1.50 3.49
H 1.78 2.14 1.89
H 2.28 0.68 -0.05